Calculated bonds broken and formed (gas phase, 298.15 K, bond dissociation enthalpies in kJ/mol, ±2 kJ/mol)

O=C(O)c1ncccc1CO + hydrogen chloride (Cl) → OCc1cccnc1Cl + formic acid (O=CO); broken C-C in O=C(O)c1ncccc1CO 436, Cl-H in hydrogen chloride (Cl) 431; formed C-Cl in OCc1cccnc1Cl 391, C-H in formic acid (O=CO) 412; ΔH 867 - 803 = 64 kJ/mol